Isomers (computed, gas phase, 298.15 K):

C20H25N3O (±0.3 kcal/mol):

isomer: ΔH relative to the lowest isomer listed (kcal/mol)
C=Cc1ccccc1CCCc1nncc(OC)c1[C@H](C)[C@@H]1CN1: 0.1
C=Cc1ccccc1CCCc1nncc(OC)c1[C@H](C)[C@H]1CN1: 0.0

C12H22N6S (±0.3 kcal/mol):

CS[C@H]1CC[C@@]2(N(C)c3nnn[nH]3)CNCC[C@@H]2C1: 0.0
CS[C@H]1CC[C@]2(N(C)c3nnn[nH]3)CNCC[C@H]2C1: 0.7
CS[C@H]1CC[C@]2(N(C)c3nnn[nH]3)CNCC[C@@H]2C1: 0.6
CS[C@H]1CC[C@@]2(N(C)c3nnn[nH]3)CNCC[C@H]2C1: 2.1

C8H17NO (±0.2 kcal/mol):

CC[C@H]1CCC[C@@H](OC)N1: 1.3
CC[C@H]1CCC[C@H](OC)N1: 0.0

C3H9BO3Si (±0.4 kcal/mol):

C=C[SiH2]OCB(O)O: 0.0
CC(=O)[SiH2]CB(O)O: 2.6

C13H16N3O4PS (±0.9 kcal/mol):

CP(C)c1cccc(OCc2cn(C=O)nn2)c1S(C)(=O)=O: 26.7
CC[P@](C)c1cnn(C(=O)Oc2ccc(S(C)(=O)=O)cn2)c1: 0.0
CP(C)c1cc(SC(=O)[C@H]2[C@@H](NN)N2C=O)cc(C(=O)O)c1: 12.5

C11H8F3NO2 (±0.7 kcal/mol):

COC(=O)c1cc2cccc(C(F)(F)F)c2[nH]1: 0.0
CC(=O)Nc1ccc2cc(C(F)(F)F)oc2c1: 9.9
Cc1ccc2cc(O)c(OC(F)(F)F)cc2n1: 7.5

C10H12BNO4 (±0.3 kcal/mol):

Nc1ccc(COC(=O)/C=C/B(O)O)cc1: 3.6
Nc1ccc(COC(=O)/C=C\B(O)O)cc1: 0.0

C17H21N5O (±1 kcal/mol):

ON(/C=N/c1ccc2ccccc2n1)[C@H]1CCC[C@H]2NCN[C@H]21: 56.2
CC(C)c1nc2cnc(CC[C@](C)(N)c3cnccn3)cc2o1: 20.0
C[C@H]1CC[C@@H](N)[C@@H]1Cc1ncccc1C(=O)Nc1ccnnc1: 30.5
C(=C\c1cc2ccc3c(c2cn1)CNCN3)/OC1CNCNC1: 45.8
Nc1nc2ccncc2cc1NC(=O)[C@H]1C[C@H]2CCNC[C@@H]2C1: 0.0